Proton affinity by substituent (computed, gas phase, 298.15 K, machine-learned potential, ±0.5 kcal/mol):

substituent	molecule	product	proton affinity (kcal/mol)
cyano	N#CN1CCN(CO)CC1	N#C[NH+]1CCN(CO)CC1	195.5
nitro	O=[N+]([O-])N1CCN(CO)CC1	O=[N+]([O-])[NH+]1CCN(CO)CC1	202.1
fluoro	OCN1CCN(F)CC1	OCN1CC[NH+](F)CC1	212.1
chloro	OCN1CCN(Cl)CC1	OCN1CC[NH+](Cl)CC1	214.0
ethynyl	C#CN1CCN(CO)CC1	C#C[NH+]1CCN(CO)CC1	215.2
mercapto	OCN1CCN(S)CC1	OCN1CC[NH+](S)CC1	218.5
bromo	OCN1CCN(Br)CC1	OCN1CC[NH+](Br)CC1	218.6
hydroxy	OCN1CCN(O)CC1	OCN1CC[NH+](O)CC1	220.6
methylthio	CSN1CCN(CO)CC1	CS[NH+]1CCN(CO)CC1	222.9
acetoxy	CC(=O)ON1CCN(CO)CC1	CC(=O)O[NH+]1CCN(CO)CC1	225.9
amino	NN1CCN(CO)CC1	N[NH+]1CCN(CO)CC1	227.0
H	OCN1CCNCC1	OCN1CC[NH2+]CC1	228.7
dimethylamino	CN(C)N1CCN(CO)CC1	CN(C)[NH+]1CCN(CO)CC1	231.0
cyclopropyl	OCN1CCN(C2CC2)CC1	OCN1CC[NH+](C2CC2)CC1	231.8
vinyl	C=CN1CCN(CO)CC1	C=C[NH+]1CCN(CO)CC1	231.8
methyl	CN1CCN(CO)CC1	C[NH+]1CCN(CO)CC1	232.0
ethyl	CCN1CCN(CO)CC1	CC[NH+]1CCN(CO)CC1	233.4
aminomethyl	NCN1CCN(CO)CC1	NC[NH+]1CCN(CO)CC1	234.7
benzyl	OCN1CCN(Cc2ccccc2)CC1	OCN1CC[NH+](Cc2ccccc2)CC1	235.0
tert-butyl	CC(C)(C)N1CCN(CO)CC1	CC(C)(C)[NH+]1CCN(CO)CC1	238.3